Electron affinities of radicals (calculated, isolated molecules, 298.15 K, from a machine-learned potential, ±2 kJ/mol)

| radical | anion | electron affinity (kJ/mol) |
| --- | --- | --- |
| CN(C[N+](=O)[O-])C(=O)[CH]O | CN(C[N+](=O)[O-])C(=O)[CH-]O | 160 |
| CN(C[N+](=O)[O-])C(=O)C[O] | CN(C[N+](=O)[O-])C(=O)C[O-] | 268 |
| CCc1cc(N=Cc2ccnc([NH])c2)cnc1C=NO | CCc1cc(N=Cc2ccnc([NH-])c2)cnc1C=NO | 248 |
| CCc1cc(N=Cc2ccnc(N)c2)cnc1C=N[O] | CCc1cc(N=Cc2ccnc(N)c2)cnc1C=N[O-] | 221 |
| N#CC(N)C[S] | N#CC(N)C[S-] | 266 |